Bond strengths, computed (isolated molecules, 298.15 K, ±0.018 eV)

NCC1COC(Cl)C1:

| bond | radicals formed | bond dissociation enthalpy (eV) |
| --- | --- | --- |
| N-H | [NH]CC1COC(Cl)C1 + hydrogen atom ([H]) | 4.341 |
| C-H | NCC1[CH]C(Cl)OC1 + hydrogen atom ([H]) | 4.235 |
| C-H | NC[C]1COC(Cl)C1 + hydrogen atom ([H]) | 4.217 |
| C-H | NCC1CO[C](Cl)C1 + hydrogen atom ([H]) | 4.184 |
| C-H | NCC1[CH]OC(Cl)C1 + hydrogen atom ([H]) | 4.140 |
| C-H | N[CH]C1COC(Cl)C1 + hydrogen atom ([H]) | 3.993 |
| C-N | amino radical ([NH2]) + [CH2]C1COC(Cl)C1 | 3.731 |
| C-Cl | NCC1C[CH]OC1 + chlorine atom ([Cl]) | 3.645 |
| C-C | [CH2]N + ClC1C[CH]CO1 | 3.519 |

CC[SiH3]:

| bond | radicals formed | bond dissociation enthalpy (eV) |
| --- | --- | --- |
| C-H | [CH2]C[SiH3] + hydrogen atom ([H]) | 4.285 |
| C-H | C[CH][SiH3] + hydrogen atom ([H]) | 4.212 |
| Si-H | CC[SiH2] + hydrogen atom ([H]) | 4.014 |
| C-C | methyl radical ([CH3]) + [CH2][SiH3] | 3.748 |
| C-Si | ethyl radical ([CH2]C) + [SiH3] | 3.679 |